Distorted molecules, calculated positions (Å) and forces (kJ/mol/Å, ±0.9). Atoms in the order of the SMILES, hydrogens last

O=C(CS)C(=O)Cc1ccncc1

Energy above the relaxed shape: 678.3 kJ/mol

22
positions, forces
O 1.848 1.500 -1.326 937.6 221.8 289.7
C 0.882 1.138 -1.732 -1072.7 33.9 66.0
C 0.380 0.622 -2.911 563.1 -613.2 -385.5
S -0.265 -1.099 -2.521 91.5 -5.0 97.4
C -0.481 1.641 -0.840 1246.7 -736.7 522.6
O -1.301 2.177 -1.290 -1103.3 666.8 -607.1
C -0.119 1.598 0.639 -411.5 641.3 -48.4
C -0.240 0.435 1.309 -39.6 -847.2 120.2
C -1.586 -0.407 1.356 999.3 -126.9 228.7
C -1.251 -1.777 1.875 -946.2 180.0 -158.5
N -0.267 -2.560 2.049 334.0 201.1 -72.5
C 0.785 -1.758 1.767 445.6 49.5 169.2
C 0.989 -0.334 1.557 -1203.8 -471.9 162.3
H -0.380 1.088 -3.391 -193.8 159.8 -126.5
H 1.404 0.298 -3.614 -294.7 144.3 120.6
H 0.832 -1.569 -1.746 -120.3 74.1 -97.4
H -1.056 2.185 1.036 168.9 -4.8 -51.1
H 0.745 2.215 0.738 77.4 7.0 38.3
H -2.441 0.103 1.198 -293.4 75.4 -26.7
H -2.211 -2.359 1.975 46.9 68.8 14.1
H 1.749 -2.254 1.980 -26.4 -1.7 -58.5
H 1.844 -0.098 1.303 795.0 283.7 -196.8

N#CCC(=S)c1ccc(F)cc1

Energy above the relaxed shape: 131.5 kJ/mol

18
positions, forces
N -1.972 2.826 -0.951 -265.8 57.9 -9.8
C -0.849 2.675 -0.914 416.2 -129.7 22.6
C 0.639 2.288 -0.855 -169.6 424.7 -14.3
C 0.968 1.430 0.255 45.2 -261.3 249.4
S 2.023 1.973 1.412 -76.2 -48.9 -76.4
C 0.326 -0.032 0.293 461.5 560.4 310.0
C 0.630 -0.830 1.380 116.8 299.9 143.2
C 0.044 -1.989 1.436 -76.4 -602.3 282.6
C -0.690 -2.464 0.391 -164.6 -102.3 -278.8
F -1.238 -3.733 0.350 75.5 122.8 72.5
C -0.909 -1.704 -0.749 1.3 -20.7 74.4
C -0.362 -0.408 -0.724 -368.6 -166.1 -553.0
H 0.886 1.911 -1.794 37.7 -95.4 -155.3
H 1.202 3.282 -0.777 -68.5 -136.7 3.9
H 1.187 -0.472 2.260 -12.6 3.8 -86.4
H 0.175 -2.751 2.290 -8.9 148.0 -115.9
H -1.508 -2.097 -1.559 12.8 11.0 2.8
H -0.594 0.230 -1.627 44.3 -64.6 128.3

CS(=O)(=O)CC(=O)/N=C/C1CC1

Energy above the relaxed shape: 25.7 kJ/mol

23
positions, forces
C -2.026 0.999 2.743 72.4 43.1 12.5
S -1.543 -0.521 2.035 -96.4 -219.1 97.4
O -0.119 -0.552 1.889 20.3 21.0 -4.1
O -2.195 -1.631 2.758 83.2 194.9 -123.8
C -2.241 -0.435 0.392 -57.2 -72.4 -4.5
C -1.487 0.527 -0.453 71.2 152.6 38.0
O -1.651 1.737 -0.312 12.3 -107.5 -44.7
N -0.569 -0.053 -1.322 -163.2 1.0 -25.4
C 0.654 0.120 -1.132 202.1 -23.8 -3.9
C 1.689 -0.438 -2.030 -141.0 -23.7 -9.2
C 2.968 0.309 -2.125 129.8 65.7 -247.1
C 2.947 -0.977 -1.407 19.6 3.8 97.9
H -1.686 1.820 2.107 -12.0 -17.9 7.9
H -3.075 1.022 2.916 -85.9 -5.6 -14.6
H -1.543 1.037 3.709 29.1 -0.4 19.2
H -2.183 -1.454 -0.001 -7.0 13.1 15.2
H -3.273 -0.105 0.480 -7.7 -13.7 9.1
H 1.057 0.655 -0.269 -19.8 11.9 11.9
H 1.287 -0.956 -2.904 25.6 26.0 26.0
H 3.080 1.262 -1.626 -8.5 -19.3 32.9
H 3.438 0.340 -3.153 -60.0 -12.2 131.0
H 3.385 -1.864 -1.846 -2.0 18.1 5.9
H 3.018 -0.877 -0.323 -5.0 -35.4 -27.5